Calculated effects of one substituent (isolated molecules, 298.15 K, machine-learned potential, ±3 kJ/mol)

Bond dissociation enthalpy

substituent: molecule | product | bond dissociation enthalpy (kJ/mol)
ethynyl: C#CCOCc1ccc(C(F)(F)F)cc1 | C#C[CH2] + [O]Cc1ccc(C(F)(F)F)cc1 | 304.1
H: COCc1ccc(C(F)(F)F)cc1 | [CH3] + [O]Cc1ccc(C(F)(F)F)cc1 | 350.9
cyclobutyl: FC(F)(F)c1ccc(COCC2CCC2)cc1 | [O]Cc1ccc(C(F)(F)F)cc1 + [CH2]C1CCC1 | 358.5
chloro: FC(F)(F)c1ccc(COCCl)cc1 | [O]Cc1ccc(C(F)(F)F)cc1 + [CH2]Cl | 362.5
2-oxopropyl: CC(=O)CCOCc1ccc(C(F)(F)F)cc1 | [CH2]CC(C)=O + [O]Cc1ccc(C(F)(F)F)cc1 | 364.2
cyanomethyl: N#CCCOCc1ccc(C(F)(F)F)cc1 | [CH2]CC#N + [O]Cc1ccc(C(F)(F)F)cc1 | 365.0

Deprotonation enthalpy

substituent: molecule | product | deprotonation enthalpy (kJ/mol)
nitro: O=C(NCC1CC1)OC[N+](=O)[O-] | O=C([N-]CC1CC1)OC[N+](=O)[O-] | 1452.4
cyano: N#CCOC(=O)NCC1CC1 | N#CCOC(=O)[N-]CC1CC1 | 1457.0
carbamoyl: NC(=O)COC(=O)NCC1CC1 | NC(=O)COC(=O)[N-]CC1CC1 | 1458.2
fluoro: O=C(NCC1CC1)OCF | O=C([N-]CC1CC1)OCF | 1464.6
trifluoromethyl: O=C(NCC1CC1)OCC(F)(F)F | O=C([N-]CC1CC1)OCC(F)(F)F | 1465.8
methylthio: CSCOC(=O)NCC1CC1 | CSCOC(=O)[N-]CC1CC1 | 1477.0
methoxycarbonyl: COC(=O)COC(=O)NCC1CC1 | COC(=O)COC(=O)[N-]CC1CC1 | 1488.2
methoxy: COCOC(=O)NCC1CC1 | COCOC(=O)[N-]CC1CC1 | 1489.8
aminomethyl: NCCOC(=O)NCC1CC1 | NCCOC(=O)[N-]CC1CC1 | 1491.1
tert-butyl: CC(C)(C)COC(=O)NCC1CC1 | CC(C)(C)COC(=O)[N-]CC1CC1 | 1496.3
methyl: CCOC(=O)NCC1CC1 | CCOC(=O)[N-]CC1CC1 | 1503.1
cyclopropyl: O=C(NCC1CC1)OCC1CC1 | O=C([N-]CC1CC1)OCC1CC1 | 1506.0

Proton affinity

substituent: molecule | product | proton affinity (kJ/mol)
cyano: C=CC(C#N)NC(=O)c1ccccc1 | C=CC(C#N)NC(=[OH+])c1ccccc1 | 875.1
bromo: C=CC(Br)NC(=O)c1ccccc1 | C=CC(Br)NC(=[OH+])c1ccccc1 | 886.6
formyl: C=CC(C=O)NC(=O)c1ccccc1 | C=CC(C=O)NC(=[OH+])c1ccccc1 | 909.3
ethynyl: C#CC(C=C)NC(=O)c1ccccc1 | C#CC(C=C)NC(=[OH+])c1ccccc1 | 909.3
methylsulfonyl: C=CC(NC(=O)c1ccccc1)S(C)(=O)=O | C=CC(NC(=[OH+])c1ccccc1)S(C)(=O)=O | 910.5
H: C=CCNC(=O)c1ccccc1 | C=CCNC(=[OH+])c1ccccc1 | 914.2
methylthio: C=CC(NC(=O)c1ccccc1)SC | C=CC(NC(=[OH+])c1ccccc1)SC | 921.2
phenyl: C=CC(NC(=O)c1ccccc1)c1ccccc1 | C=CC(NC(=[OH+])c1ccccc1)c1ccccc1 | 924.5
isopropyl: C=CC(NC(=O)c1ccccc1)C(C)C | C=CC(NC(=[OH+])c1ccccc1)C(C)C | 927.5
hydroxymethyl: C=CC(CO)NC(=O)c1ccccc1 | C=CC(CO)NC(=[OH+])c1ccccc1 | 942.0
amino: C=CC(N)NC(=O)c1ccccc1 | C=CC(N)NC(=[OH+])c1ccccc1 | 943.8
acetamido: C=CC(NC(C)=O)NC(=O)c1ccccc1 | C=CC(NC(C)=O)NC(=[OH+])c1ccccc1 | 961.5